# Reaction enthalpies from bond strengths, calculated (gas phase, 298.15 K, bond dissociation enthalpies in kJ/mol, ±1.9 kJ/mol)

SCC=CC1CC1 + O → OC1CC1 + C=CCS
Broken: C-C in SCC=CC1CC1 462, O-H in O 496
Formed: C-O in OC1CC1 430, C-H in C=CCS 466
ΔH = 958 - 896 = 62 kJ/mol